Computed bond dissociation enthalpies (gas phase, 298.15 K, some bonds left out, ±0.5 kcal/mol)

NCN1CCN(C(N)=O)CC1:

bond: radicals formed, bond dissociation enthalpy (kcal/mol)
- C-N: [CH2]N + NC(=O)N1CC[N]CC1, 76.5
- C-N: [NH2] + [CH2]N1CCN(C(N)=O)CC1, 81.0
- C-N: NCN1CC[N]CC1 + N[C]=O, 89.5
- C-H: N[CH]N1CCN(C(N)=O)CC1 + [H], 92.7
- C-H: NCN1[CH]CN(C(N)=O)CC1 + [H], 92.8
- C-H: NCN1C[CH]N(C(N)=O)CC1 + [H], 93.3
- C-N: NCN1CCN([C]=O)CC1 + [NH2], 94.5
- N-H: [NH]CN1CCN(C(N)=O)CC1 + [H], 100.5
- N-H: [NH]C(=O)N1CCN(CN)CC1 + [H], 106.4

NCN1CCN(C2CC2)CC1:

- C-N: [CH2]N + C1CN(C2CC2)CC[N]1, 77.2
- C-N: [NH2] + [CH2]N1CCN(C2CC2)CC1, 80.7
- C-N: NCN1CC[N]CC1 + [CH]1CC1, 92.3
- C-H: N[CH]N1CCN(C2CC2)CC1 + [H], 92.4
- C-H: NCN1C[CH]N(C2CC2)CC1 + [H], 93.5
- C-H: NCN1[CH]CN(C2CC2)CC1 + [H], 93.6
- C-H: NCN1CCN([C]2CC2)CC1 + [H], 99.7
- N-H: [NH]CN1CCN(C2CC2)CC1 + [H], 101.2
- C-H: NCN1CCN(C2[CH]C2)CC1 + [H], 109.5

NCN1CCN(C=O)CC1:

- C-N: [CH2]N + O=CN1CC[N]CC1, 77.3
- C-N: [NH2] + [CH2]N1CCN(C=O)CC1, 81.1
- C-H: N[CH]N1CCN(C=O)CC1 + [H], 92.2
- C-H: NCN1[CH]CN(C=O)CC1 + [H], 93.0
- C-H: NCN1CCN([C]=O)CC1 + [H], 94.3
- C-H: NCN1C[CH]N(C=O)CC1 + [H], 94.4
- C-N: NCN1CC[N]CC1 + [CH]=O, 94.9
- N-H: [NH]CN1CCN(C=O)CC1 + [H], 100.5

NCN1CCN(F)CC1:

- F-N: NCN1CC[N]CC1 + [F], 72.0
- C-N: [CH2]N + FN1CC[N]CC1, 76.6
- C-N: [NH2] + [CH2]N1CCN(F)CC1, 80.9
- C-H: N[CH]N1CCN(F)CC1 + [H], 92.1
- C-H: NCN1[CH]CN(F)CC1 + [H], 92.4
- N-H: [NH]CN1CCN(F)CC1 + [H], 100.9

NCN1CCN(S)CC1:

- N-S: NCN1CC[N]CC1 + [SH], 63.4
- S-H: NCN1CCN([S])CC1 + [H], 70.8
- C-N: [CH2]N + SN1CC[N]CC1, 77.4
- C-N: [NH2] + [CH2]N1CCN(S)CC1, 81.0
- C-H: N[CH]N1CCN(S)CC1 + [H], 92.4
- C-H: NCN1[CH]CN(S)CC1 + [H], 92.6
- C-H: NCN1C[CH]N(S)CC1 + [H], 94.9
- N-H: [NH]CN1CCN(S)CC1 + [H], 100.7

NCN1CCN([N+](=O)[O-])CC1:

- N-N: NCN1CC[N]CC1 + O=[N+][O-], 48.7
- C-N: [CH2]N + O=[N+]([O-])N1CC[N]CC1, 77.2
- C-N: [NH2] + [CH2]N1CCN([N+](=O)[O-])CC1, 81.5
- C-H: N[CH]N1CCN([N+](=O)[O-])CC1 + [H], 92.5
- C-H: NCN1[CH]CN([N+](=O)[O-])CC1 + [H], 93.2
- C-H: NCN1C[CH]N([N+](=O)[O-])CC1 + [H], 94.2
- N-H: [NH]CN1CCN([N+](=O)[O-])CC1 + [H], 100.5

NN1CCN(C(=O)O)CC1:

- N-N: [NH2] + O=C(O)N1CC[N]CC1, 64.5
- N-H: [NH]N1CCN(C(=O)O)CC1 + [H], 82.4
- C-H: NN1[CH]CN(C(=O)O)CC1 + [H], 94.1
- C-H: NN1C[CH]N(C(=O)O)CC1 + [H], 97.0
- C-N: NN1CC[N]CC1 + O=[C]O, 97.7
- C-O: NN1CCN([C]=O)CC1 + [OH], 107.9
- O-H: NN1CCN(C([O])=O)CC1 + [H], 108.2

NN1CCN(C=O)CC1:

- N-N: [NH2] + O=CN1CC[N]CC1, 64.7
- N-H: [NH]N1CCN(C=O)CC1 + [H], 82.4
- C-H: NN1[CH]CN(C=O)CC1 + [H], 94.3
- C-H: NN1CCN([C]=O)CC1 + [H], 94.4
- C-H: NN1C[CH]N(C=O)CC1 + [H], 94.9
- C-N: NN1CC[N]CC1 + [CH]=O, 95.0